**Computed enthalpies of homolysis (isolated molecules, 298.15 K, from a machine-learned potential, ±0.5 kcal/mol)**

**C#Cc1cccc(S(=O)(=O)NCCC)c1**

{"bond": "C-C", "radicals_formed": "[C]#C + CCCNS(=O)(=O)c1c[c]ccc1", "enthalpy_of_homolysis_kcal_per_mol": 139.6}
{"bond": "C-S", "radicals_formed": "C#Cc1c[c]ccc1 + CCCN[S](=O)=O", "enthalpy_of_homolysis_kcal_per_mol": 84.8}
{"bond": "N-S", "radicals_formed": "C#Cc1cccc([S](=O)=O)c1 + CCC[NH]", "enthalpy_of_homolysis_kcal_per_mol": 74.8}
{"bond": "C-N", "radicals_formed": "C#Cc1cccc(S([NH])(=O)=O)c1 + [CH2]CC", "enthalpy_of_homolysis_kcal_per_mol": 90.2}
{"bond": "C-C", "radicals_formed": "C#Cc1cccc(S(=O)(=O)N[CH2])c1 + [CH2]C", "enthalpy_of_homolysis_kcal_per_mol": 85.0}
{"bond": "C-C", "radicals_formed": "C#Cc1cccc(S(=O)(=O)NC[CH2])c1 + [CH3]", "enthalpy_of_homolysis_kcal_per_mol": 90.3}
{"bond": "C-H", "radicals_formed": "[C]#Cc1cccc(S(=O)(=O)NCCC)c1 + [H]", "enthalpy_of_homolysis_kcal_per_mol": 131.8}
{"bond": "C-H", "radicals_formed": "C#Cc1[c]ccc(S(=O)(=O)NCCC)c1 + [H]", "enthalpy_of_homolysis_kcal_per_mol": 114.3}
{"bond": "C-H", "radicals_formed": "C#Cc1c[c]cc(S(=O)(=O)NCCC)c1 + [H]", "enthalpy_of_homolysis_kcal_per_mol": 113.3}
{"bond": "C-H", "radicals_formed": "C#Cc1cc[c]c(S(=O)(=O)NCCC)c1 + [H]", "enthalpy_of_homolysis_kcal_per_mol": 114.6}
{"bond": "N-H", "radicals_formed": "C#Cc1cccc(S(=O)(=O)[N]CCC)c1 + [H]", "enthalpy_of_homolysis_kcal_per_mol": 102.7}
{"bond": "C-H", "radicals_formed": "C#Cc1cccc(S(=O)(=O)N[CH]CC)c1 + [H]", "enthalpy_of_homolysis_kcal_per_mol": 94.7}
{"bond": "C-H", "radicals_formed": "C#Cc1cccc(S(=O)(=O)NC[CH]C)c1 + [H]", "enthalpy_of_homolysis_kcal_per_mol": 99.3}
{"bond": "C-H", "radicals_formed": "C#Cc1cccc(S(=O)(=O)NCC[CH2])c1 + [H]", "enthalpy_of_homolysis_kcal_per_mol": 102.1}
{"bond": "C-H", "radicals_formed": "C#Cc1[c]c(S(=O)(=O)NCCC)ccc1 + [H]", "enthalpy_of_homolysis_kcal_per_mol": 115.4}

**CSCNC(=O)CCl**

{"bond": "C-S", "radicals_formed": "[CH3] + O=C(CCl)NC[S]", "enthalpy_of_homolysis_kcal_per_mol": 75.3}
{"bond": "C-S", "radicals_formed": "C[S] + [CH2]NC(=O)CCl", "enthalpy_of_homolysis_kcal_per_mol": 67.3}
{"bond": "C-N", "radicals_formed": "[CH2]SC + [NH]C(=O)CCl", "enthalpy_of_homolysis_kcal_per_mol": 92.1}
{"bond": "C-N", "radicals_formed": "CSC[NH] + O=[C]CCl", "enthalpy_of_homolysis_kcal_per_mol": 98.7}
{"bond": "C-C", "radicals_formed": "CSCN[C]=O + [CH2]Cl", "enthalpy_of_homolysis_kcal_per_mol": 85.6}
{"bond": "C-Cl", "radicals_formed": "[CH2]C(=O)NCSC + [Cl]", "enthalpy_of_homolysis_kcal_per_mol": 79.9}
{"bond": "C-H", "radicals_formed": "[CH2]SCNC(=O)CCl + [H]", "enthalpy_of_homolysis_kcal_per_mol": 94.6}
{"bond": "C-H", "radicals_formed": "CS[CH]NC(=O)CCl + [H]", "enthalpy_of_homolysis_kcal_per_mol": 91.5}
{"bond": "N-H", "radicals_formed": "CSC[N]C(=O)CCl + [H]", "enthalpy_of_homolysis_kcal_per_mol": 109.7}
{"bond": "C-H", "radicals_formed": "CSCNC(=O)[CH]Cl + [H]", "enthalpy_of_homolysis_kcal_per_mol": 93.1}

**FC(F)(F)Oc1ccc(C2CCC2)cc1**

{"bond": "C-F", "radicals_formed": "[F] + F[C](F)Oc1ccc(C2CCC2)cc1", "enthalpy_of_homolysis_kcal_per_mol": 126.9}
{"bond": "C-O", "radicals_formed": "F[C](F)F + [O]c1ccc(C2CCC2)cc1", "enthalpy_of_homolysis_kcal_per_mol": 80.1}
{"bond": "C-O", "radicals_formed": "[O]C(F)(F)F + [c]1ccc(C2CCC2)cc1", "enthalpy_of_homolysis_kcal_per_mol": 110.5}
{"bond": "C-C", "radicals_formed": "FC(F)(F)Oc1cc[c]cc1 + [CH]1CCC1", "enthalpy_of_homolysis_kcal_per_mol": 104.1}
{"bond": "C-H", "radicals_formed": "FC(F)(F)Oc1[c]cc(C2CCC2)cc1 + [H]", "enthalpy_of_homolysis_kcal_per_mol": 113.8}
{"bond": "C-H", "radicals_formed": "FC(F)(F)Oc1c[c]c(C2CCC2)cc1 + [H]", "enthalpy_of_homolysis_kcal_per_mol": 112.5}
{"bond": "C-H", "radicals_formed": "FC(F)(F)Oc1ccc([C]2CCC2)cc1 + [H]", "enthalpy_of_homolysis_kcal_per_mol": 86.2}
{"bond": "C-H", "radicals_formed": "FC(F)(F)Oc1ccc(C2[CH]CC2)cc1 + [H]", "enthalpy_of_homolysis_kcal_per_mol": 100.3}
{"bond": "C-H", "radicals_formed": "FC(F)(F)Oc1ccc(C2C[CH]C2)cc1 + [H]", "enthalpy_of_homolysis_kcal_per_mol": 100.2}

**[N-]=[N+]=Cc1ccc(CN)cc1**

{"bond": "C-C", "radicals_formed": "[CH]=[N+]=[N-] + NCc1cc[c]cc1", "enthalpy_of_homolysis_kcal_per_mol": 104.2}
{"bond": "C-C", "radicals_formed": "[N-]=[N+]=Cc1cc[c]cc1 + [CH2]N", "enthalpy_of_homolysis_kcal_per_mol": 95.8}
{"bond": "C-N", "radicals_formed": "[CH2]c1ccc(C=[N+]=[N-])cc1 + [NH2]", "enthalpy_of_homolysis_kcal_per_mol": 71.3}
{"bond": "C-H", "radicals_formed": "[N-]=[N+]=[C]c1ccc(CN)cc1 + [H]", "enthalpy_of_homolysis_kcal_per_mol": 93.4}
{"bond": "C-H", "radicals_formed": "[N-]=[N+]=Cc1[c]cc(CN)cc1 + [H]", "enthalpy_of_homolysis_kcal_per_mol": 112.8}
{"bond": "C-H", "radicals_formed": "[N-]=[N+]=Cc1c[c]c(CN)cc1 + [H]", "enthalpy_of_homolysis_kcal_per_mol": 112.4}
{"bond": "C-H", "radicals_formed": "[N-]=[N+]=Cc1ccc([CH]N)cc1 + [H]", "enthalpy_of_homolysis_kcal_per_mol": 79.0}
{"bond": "N-H", "radicals_formed": "[N-]=[N+]=Cc1ccc(C[NH])cc1 + [H]", "enthalpy_of_homolysis_kcal_per_mol": 100.0}

**NC(=O)CCCCCCO**

{"bond": "C-N", "radicals_formed": "[NH2] + O=[C]CCCCCCO", "enthalpy_of_homolysis_kcal_per_mol": 100.2}
{"bond": "C-C", "radicals_formed": "N[C]=O + [CH2]CCCCCO", "enthalpy_of_homolysis_kcal_per_mol": 89.0}
{"bond": "C-C", "radicals_formed": "[CH2]C(N)=O + [CH2]CCCCO", "enthalpy_of_homolysis_kcal_per_mol": 87.8}
{"bond": "C-C", "radicals_formed": "[CH2]CC(N)=O + [CH2]CCCO", "enthalpy_of_homolysis_kcal_per_mol": 90.9}
{"bond": "C-C", "radicals_formed": "[CH2]CCC(N)=O + [CH2]CCO", "enthalpy_of_homolysis_kcal_per_mol": 90.8}
{"bond": "C-C", "radicals_formed": "[CH2]CCCC(N)=O + [CH2]CO", "enthalpy_of_homolysis_kcal_per_mol": 90.7}
{"bond": "C-C", "radicals_formed": "[CH2]CCCCC(N)=O + [CH2]O", "enthalpy_of_homolysis_kcal_per_mol": 87.7}
{"bond": "C-O", "radicals_formed": "[CH2]CCCCCC(N)=O + [OH]", "enthalpy_of_homolysis_kcal_per_mol": 95.5}
{"bond": "N-H", "radicals_formed": "[NH]C(=O)CCCCCCO + [H]", "enthalpy_of_homolysis_kcal_per_mol": 113.5}
{"bond": "C-H", "radicals_formed": "NC(=O)[CH]CCCCCO + [H]", "enthalpy_of_homolysis_kcal_per_mol": 92.3}
{"bond": "C-H", "radicals_formed": "NC(=O)C[CH]CCCCO + [H]", "enthalpy_of_homolysis_kcal_per_mol": 97.5}
{"bond": "C-H", "radicals_formed": "NC(=O)CC[CH]CCCO + [H]", "enthalpy_of_homolysis_kcal_per_mol": 97.0}
{"bond": "C-H", "radicals_formed": "NC(=O)CCC[CH]CCO + [H]", "enthalpy_of_homolysis_kcal_per_mol": 96.5}
{"bond": "C-H", "radicals_formed": "NC(=O)CCCC[CH]CO + [H]", "enthalpy_of_homolysis_kcal_per_mol": 98.6}
{"bond": "C-H", "radicals_formed": "NC(=O)CCCCC[CH]O + [H]", "enthalpy_of_homolysis_kcal_per_mol": 95.0}
{"bond": "O-H", "radicals_formed": "NC(=O)CCCCCC[O] + [H]", "enthalpy_of_homolysis_kcal_per_mol": 105.8}